Bonds broken and formed, calculated (isolated molecules, 298.15 K, bond dissociation enthalpies in kJ/mol, from a machine-learned potential, ±2 kJ/mol):

Nc1nccc(C=O)n1 + water (O) → Nc1nccc(C(=O)O)n1 + hydrogen ([H][H]); broken C-H in Nc1nccc(C=O)n1 391, O-H in water (O) 496; formed C-O in Nc1nccc(C(=O)O)n1 471, H-H in hydrogen ([H][H]) 435; ΔH 887 - 906 = -19 kJ/mol

CC(C)(C)c1ncco1 + chlorine (ClCl) → hydrogen chloride (Cl) + CC(C)(CCl)c1ncco1; broken H-C in CC(C)(C)c1ncco1 432, Cl-Cl in chlorine (ClCl) 242; formed H-Cl in hydrogen chloride (Cl) 431, C-Cl in CC(C)(CCl)c1ncco1 360; ΔH 674 - 791 = -117 kJ/mol

CCC(Cl)CCCc1ccccc1 + chloromethane (CCl) → CCCCC(Cl)CC + chlorobenzene (Clc1ccccc1); broken C-C in CCC(Cl)CCCc1ccccc1 432, C-Cl in chloromethane (CCl) 350; formed C-C in CCCCC(Cl)CC 372, C-Cl in chlorobenzene (Clc1ccccc1) 405; ΔH 782 - 777 = 5 kJ/mol

N#CCc1ccc(Cl)cc1 + hydrogen peroxide (OO) → N#CC(O)c1ccc(Cl)cc1 + water (O); broken C-H in N#CCc1ccc(Cl)cc1 341, O-O in hydrogen peroxide (OO) 210; formed C-O in N#CC(O)c1ccc(Cl)cc1 302, H-O in water (O) 496; ΔH 551 - 798 = -247 kJ/mol